Computed bond lengths and angles (isolated molecules, atoms numbered as in the SMILES, hydrogens last)

**CC(=O)c1cccc(C(C)C)c1NC[C@@H]1C[C@@H]2C[C@H]3CC[C@@]231**

bond: length (Å)
- C1-C2: 1.512
- C2=O3: 1.224
- C2-C4: 1.484
- C4:C5: 1.402
- C5:C6: 1.381
- C6:C7: 1.391
- C7:C8: 1.389
- C8-C9: 1.516
- C9-C10: 1.530
- C9-C11: 1.529
- C8:C12: 1.414
- C12-N13: 1.399
- N13-C14: 1.466
- C14-C15: 1.517
- C15-C16: 1.557
- C16-C17: 1.552
- C17-C18: 1.544
- C18-C19: 1.544
- C19-C20: 1.554
- C20-C21: 1.553
- C21-C22: 1.522
- C12:C4: 1.420
- C22-C15: 1.525
- C22-C17: 1.563
- C22-C19: 1.570

angle: value (degrees)
- C1-C2-O3: 118.4
- C1-C2-C4: 118.7
- O3-C2-C4: 122.9
- C2-C4-C5: 118.2
- C2-C4-C12: 122.2
- C5-C4-C12: 119.5
- C4-C5-C6: 121.2
- C5-C6-C7: 118.9
- C6-C7-C8: 122.1
- C7-C8-C9: 118.8
- C7-C8-C12: 119.1
- C9-C8-C12: 121.9
- C8-C9-C10: 110.7
- C8-C9-C11: 111.9

**CC(=O)c1cccc(C(F)(F)F)c1/C=N/O**

bond: length (Å)
- C1-C2: 1.511
- C2=O3: 1.211
- C2-C4: 1.506
- C4:C5: 1.395
- C5:C6: 1.385
- C6:C7: 1.390
- C7:C8: 1.388
- C8-C9: 1.505
- C9-F10: 1.333
- C9-F11: 1.339
- C9-F12: 1.343
- C8:C13: 1.405
- C13-C14: 1.469
- C14=N15: 1.277
- N15-O16: 1.391
- C13:C4: 1.402

angle: value (degrees)
- C1-C2-O3: 120.8
- C1-C2-C4: 119.2
- O3-C2-C4: 119.5
- C2-C4-C5: 115.8
- C2-C4-C13: 124.2
- C5-C4-C13: 120.0
- C4-C5-C6: 120.8
- C5-C6-C7: 119.7
- C6-C7-C8: 120.0
- C7-C8-C9: 118.9
- C7-C8-C13: 121.0
- C9-C8-C13: 120.1
- C8-C9-F10: 112.2
- C8-C9-F11: 111.9

**CC(=O)c1cccc(C(F)(F)[Si](C)(C)C)c1**

bond: length (Å)
- C1-C2: 1.507
- C2=O3: 1.214
- C2-C4: 1.496
- C4:C5: 1.396
- C5:C6: 1.386
- C6:C7: 1.393
- C7:C8: 1.392
- C8-C9: 1.500
- C9-F10: 1.382
- C9-F11: 1.379
- C9-Si12: 1.926
- Si12-C13: 1.862
- Si12-C14: 1.861
- Si12-C15: 1.859
- C8:C16: 1.393
- C16:C4: 1.393

angle: value (degrees)
- C1-C2-O3: 121.1
- C1-C2-C4: 118.5
- O3-C2-C4: 120.4
- C2-C4-C5: 118.6
- C2-C4-C16: 121.8
- C5-C4-C16: 119.6
- C4-C5-C6: 120.1
- C5-C6-C7: 120.3
- C6-C7-C8: 120.0
- C7-C8-C9: 120.5
- C7-C8-C16: 119.7
- C9-C8-C16: 119.7
- C8-C9-F10: 108.9
- C8-C9-F11: 109.2

**CC(=O)c1cccc(C(N)=O)c1CN**

bond: length (Å)
- C1-C2: 1.509
- C2=O3: 1.218
- C2-C4: 1.494
- C4:C5: 1.396
- C5:C6: 1.387
- C6:C7: 1.384
- C7:C8: 1.395
- C8-C9: 1.509
- C9-N10: 1.350
- C9=O11: 1.221
- C8:C12: 1.402
- C12-C13: 1.513
- C13-N14: 1.469
- C12:C4: 1.410

angle: value (degrees)
- C1-C2-O3: 120.2
- C1-C2-C4: 118.5
- O3-C2-C4: 121.2
- C2-C4-C5: 118.0
- C2-C4-C12: 121.5
- C5-C4-C12: 120.4
- C4-C5-C6: 120.8
- C5-C6-C7: 119.2
- C6-C7-C8: 120.8
- C7-C8-C9: 114.5
- C7-C8-C12: 120.7
- C9-C8-C12: 124.8
- C8-C9-N10: 116.2
- C8-C9-O11: 120.5

**CC(=O)c1cccc(/C=C/C2CCCCC2)c1C(F)F**

bond: length (Å)
- C1-C2: 1.510
- C2=O3: 1.215
- C2-C4: 1.500
- C4:C5: 1.396
- C5:C6: 1.386
- C6:C7: 1.385
- C7:C8: 1.399
- C8-C9: 1.474
- C9=C10: 1.337
- C10-C11: 1.499
- C11-C12: 1.534
- C12-C13: 1.525
- C13-C14: 1.524
- C14-C15: 1.525
- C15-C16: 1.525
- C8:C17: 1.407
- C17-C18: 1.508
- C18-F19: 1.364
- C18-F20: 1.366
- C17:C4: 1.406
- C16-C11: 1.525

angle: value (degrees)
- C1-C2-O3: 120.3
- C1-C2-C4: 118.0
- O3-C2-C4: 121.7
- C2-C4-C5: 117.5
- C2-C4-C17: 122.8
- C5-C4-C17: 119.6
- C4-C5-C6: 120.5
- C5-C6-C7: 119.7
- C6-C7-C8: 121.4
- C7-C8-C9: 119.4
- C7-C8-C17: 118.7
- C9-C8-C17: 122.0
- C8-C9-C10: 123.4
- C9-C10-C11: 125.8

**CC(=O)c1cccc(/C=C\C2CCCCC2)c1C(F)F**

bond: length (Å)
- C1-C2: 1.503
- C2=O3: 1.209
- C2-C4: 1.509
- C4:C5: 1.392
- C5:C6: 1.389
- C6:C7: 1.387
- C7:C8: 1.397
- C8-C9: 1.480
- C9=C10: 1.339
- C10-C11: 1.495
- C11-C12: 1.533
- C12-C13: 1.525
- C13-C14: 1.524
- C14-C15: 1.525
- C15-C16: 1.525
- C8:C17: 1.402
- C17-C18: 1.502
- C18-F19: 1.358
- C18-F20: 1.363
- C17:C4: 1.398
- C16-C11: 1.532

angle: value (degrees)
- C1-C2-O3: 123.0
- C1-C2-C4: 116.7
- O3-C2-C4: 120.3
- C2-C4-C5: 117.6
- C2-C4-C17: 122.7
- C5-C4-C17: 119.6
- C4-C5-C6: 120.3
- C5-C6-C7: 120.0
- C6-C7-C8: 120.8
- C7-C8-C9: 120.3
- C7-C8-C17: 118.8
- C9-C8-C17: 120.9
- C8-C9-C10: 125.5
- C9-C10-C11: 127.4